## Vibrations, computed (isolated molecules, harmonic)

### CO[C@@H](O[C@@H]1CNC[C@H](C)[C@H]1OC(F)(F)F)c1ccccc1, C15H20F3NO3

Harmonic vibrations (cm^-1): 21, 26, 31, 47, 53, 73, 82, 99, 120, 148, 154, 174, 196, 232, 237, 253, 268, 282, 316, 353, 366, 396, 409, 416, 436, 460, 478, 496, 506, 538, 603, 621, 628, 636, 657, 685, 703, 714, 765, 778, 865, 880, 884, 889, 896, 934, 942, 951, 965, 994, 1010, 1013, 1018, 1038, 1050, 1065, 1083, 1094, 1108, 1122, 1139, 1152, 1165, 1173, 1178, 1186, 1191, 1197, 1206, 1216, 1222, 1236, 1271, 1290, 1312, 1321, 1326, 1330, 1347, 1354, 1371, 1375, 1395, 1401, 1406, 1417, 1419, 1437, 1474, 1486, 1487, 1497, 1499, 1500, 1504, 1513, 1518, 1533, 1636, 1655, 3013, 3024, 3030, 3037, 3039, 3039, 3040, 3058, 3091, 3105, 3110, 3115, 3140, 3154, 3175, 3184, 3194, 3206, 3223, 3519
Zero-point energy: 216.0 kcal/mol
Entropy at 298.15 K (vibrations below 60 cm^-1 counted as 60): 627.4 J/(mol K)
Rotational constants (GHz): 0.439, 0.187, 0.153

### CC(C)[C@@H]1CC[C@@H](N(O)C[C@@H]2CCCC[C@@H](NO)S2)NC1, C15H31N3O2S

Harmonic vibrations (cm^-1): 17, 23, 40, 48, 68, 85, 104, 128, 146, 154, 175, 188, 212, 222, 234, 242, 246, 266, 286, 307, 334, 338, 348, 366, 368, 393, 405, 413, 422, 441, 464, 485, 515, 528, 539, 548, 572, 595, 650, 671, 703, 749, 785, 790, 823, 848, 853, 867, 877, 908, 930, 935, 943, 954, 962, 976, 984, 992, 998, 1009, 1033, 1042, 1073, 1075, 1094, 1101, 1111, 1127, 1136, 1148, 1151, 1162, 1179, 1187, 1201, 1207, 1220, 1228, 1246, 1262, 1266, 1273, 1291, 1292, 1309, 1318, 1326, 1334, 1334, 1343, 1353, 1354, 1369, 1373, 1382, 1383, 1389, 1391, 1395, 1397, 1405, 1412, 1420, 1421, 1431, 1482, 1484, 1489, 1490, 1493, 1494, 1498, 1499, 1504, 1505, 1511, 1515, 1523, 1530, 2945, 2946, 2968, 2994, 3014, 3022, 3023, 3026, 3029, 3032, 3043, 3047, 3048, 3051, 3056, 3060, 3088, 3090, 3095, 3098, 3101, 3104, 3111, 3119, 3120, 3124, 3137, 3479, 3577, 3730, 3835
Zero-point energy: 293.8 kcal/mol
Entropy at 298.15 K (vibrations below 60 cm^-1 counted as 60): 646.1 J/(mol K)
Rotational constants (GHz): 0.439, 0.166, 0.157

### CC(C)[C@@H]1CC[C@@H](N(O)C[C@@H]2CCCC[C@H](NO)S2)NC1, C15H31N3O2S

Harmonic vibrations (cm^-1): 19, 30, 35, 56, 61, 72, 97, 121, 130, 148, 170, 186, 210, 235, 246, 249, 255, 260, 276, 290, 292, 304, 313, 326, 331, 360, 374, 384, 414, 438, 444, 466, 471, 506, 524, 556, 584, 609, 666, 710, 718, 792, 813, 817, 844, 855, 862, 864, 896, 899, 920, 929, 933, 950, 967, 974, 988, 994, 1011, 1021, 1035, 1059, 1072, 1078, 1085, 1103, 1112, 1120, 1125, 1136, 1147, 1165, 1170, 1191, 1195, 1207, 1217, 1226, 1259, 1266, 1269, 1281, 1294, 1307, 1315, 1321, 1325, 1331, 1338, 1349, 1358, 1363, 1370, 1373, 1379, 1383, 1392, 1394, 1400, 1403, 1407, 1409, 1414, 1414, 1424, 1464, 1474, 1480, 1483, 1486, 1491, 1491, 1495, 1496, 1498, 1502, 1508, 1515, 1518, 2982, 3004, 3011, 3012, 3016, 3019, 3023, 3023, 3029, 3035, 3036, 3037, 3043, 3043, 3046, 3063, 3073, 3076, 3081, 3084, 3090, 3093, 3096, 3102, 3107, 3107, 3113, 3493, 3495, 3812, 3827
Zero-point energy: 293.4 kcal/mol
Entropy at 298.15 K (vibrations below 60 cm^-1 counted as 60): 658.2 J/(mol K)
Rotational constants (GHz): 0.900, 0.091, 0.088

### CC(C)[C@@H]1CC[C@@H](N(O)C[C@H]2CCCC[C@@H](NO)S2)NC1, C15H31N3O2S

Harmonic vibrations (cm^-1): 26, 37, 44, 63, 78, 89, 119, 122, 153, 163, 186, 200, 207, 215, 233, 250, 252, 256, 272, 283, 291, 306, 339, 341, 378, 382, 407, 422, 447, 459, 466, 487, 499, 515, 528, 550, 598, 620, 639, 674, 698, 781, 796, 825, 845, 861, 872, 885, 901, 910, 928, 944, 952, 963, 971, 981, 1002, 1016, 1024, 1034, 1057, 1060, 1065, 1071, 1080, 1102, 1111, 1125, 1126, 1130, 1157, 1171, 1183, 1191, 1205, 1213, 1222, 1238, 1242, 1261, 1276, 1290, 1301, 1301, 1318, 1319, 1332, 1336, 1341, 1362, 1366, 1370, 1378, 1381, 1385, 1394, 1397, 1400, 1403, 1405, 1408, 1412, 1416, 1426, 1467, 1475, 1482, 1485, 1486, 1490, 1492, 1495, 1498, 1499, 1500, 1504, 1507, 1515, 1518, 2994, 3005, 3014, 3020, 3020, 3024, 3025, 3028, 3029, 3036, 3039, 3040, 3045, 3048, 3052, 3067, 3075, 3075, 3078, 3080, 3085, 3091, 3096, 3103, 3107, 3107, 3114, 3428, 3466, 3573, 3821
Zero-point energy: 294.1 kcal/mol
Entropy at 298.15 K (vibrations below 60 cm^-1 counted as 60): 643.2 J/(mol K)
Rotational constants (GHz): 0.452, 0.185, 0.148

### CC(C)[C@@H]1CC[C@@H](N(O)C[C@H]2CCCC[C@H](NO)S2)NC1, C15H31N3O2S

Harmonic vibrations (cm^-1): 9, 31, 34, 54, 70, 98, 106, 134, 144, 164, 172, 201, 207, 226, 228, 236, 246, 265, 278, 295, 301, 318, 332, 347, 377, 381, 394, 406, 427, 451, 464, 469, 494, 520, 554, 580, 607, 622, 643, 723, 757, 765, 790, 815, 823, 833, 844, 873, 883, 897, 914, 928, 941, 953, 965, 973, 983, 998, 1015, 1033, 1038, 1044, 1066, 1078, 1100, 1103, 1106, 1114, 1124, 1139, 1144, 1162, 1172, 1191, 1198, 1200, 1209, 1211, 1253, 1266, 1268, 1275, 1279, 1311, 1322, 1325, 1334, 1335, 1341, 1343, 1356, 1359, 1367, 1374, 1375, 1381, 1389, 1393, 1398, 1402, 1406, 1410, 1412, 1414, 1422, 1473, 1478, 1480, 1483, 1491, 1493, 1495, 1498, 1504, 1506, 1510, 1512, 1525, 1525, 2973, 2999, 3001, 3008, 3010, 3011, 3020, 3028, 3031, 3033, 3036, 3037, 3041, 3044, 3055, 3057, 3080, 3087, 3089, 3091, 3091, 3097, 3099, 3103, 3124, 3125, 3209, 3465, 3486, 3721, 3835
Zero-point energy: 293.9 kcal/mol
Entropy at 298.15 K (vibrations below 60 cm^-1 counted as 60): 645.7 J/(mol K)
Rotational constants (GHz): 0.493, 0.151, 0.140

### CN(C)c1ccc(CNc2csc(N)n2)nc1C(N)=O, C12H16N6OS

Harmonic vibrations (cm^-1): 9, 24, 42, 52, 78, 114, 130, 134, 170, 187, 197, 222, 236, 253, 268, 289, 303, 322, 343, 361, 376, 380, 433, 458, 490, 503, 507, 531, 541, 554, 574, 608, 613, 627, 647, 663, 678, 702, 705, 717, 738, 773, 814, 845, 878, 910, 965, 979, 986, 1037, 1090, 1096, 1099, 1128, 1136, 1153, 1155, 1178, 1199, 1208, 1251, 1276, 1281, 1301, 1320, 1349, 1369, 1382, 1405, 1441, 1455, 1471, 1486, 1495, 1501, 1510, 1511, 1517, 1549, 1576, 1593, 1601, 1616, 1640, 1651, 1754, 2972, 3006, 3014, 3080, 3088, 3103, 3134, 3145, 3200, 3219, 3264, 3570, 3577, 3618, 3683, 3715
Zero-point energy: 180.3 kcal/mol
Entropy at 298.15 K (vibrations below 60 cm^-1 counted as 60): 595.2 J/(mol K)
Rotational constants (GHz): 0.587, 0.148, 0.143